# Computed geometry (gas phase, Å, at the energy minimum)

## CCO[C@H]1C[C@@H]1C(=O)Nc1cnc(N)nc1CSC, C12H18N4O2S

37
C12H18N4O2S
C -1.4442 0.5008 0.1794
C 0.6366 2.4520 -0.8681
O -3.3237 -2.5914 -0.7352
H -2.5428 -2.4775 -2.6400
H -3.3455 -0.5846 -1.3552
N 2.6931 2.8337 0.8716
H -3.6755 -4.6772 -2.2980
C 2.0456 1.0359 2.3343
H 3.6934 0.1445 0.0316
H 4.7146 0.1906 1.4879
H -1.5324 -1.5787 0.9251
H 3.9810 4.8375 0.2926
C -2.4049 -3.0500 -1.7168
H -1.3818 -2.8761 -1.3669
N -0.1044 0.5151 0.4579
H -0.1807 2.3325 -1.5633
C -3.5912 -0.7400 0.8280
H -3.9303 -1.4772 1.5387
C 2.4883 3.5800 -0.2193
N 1.4881 3.4462 -1.0967
C -2.6576 -4.5184 -1.9481
H -4.0327 0.2430 0.8813
H -1.9673 -4.9055 -2.6959
H 3.1188 5.2664 -1.1228
C -3.1905 -1.2343 -0.5001
H 2.8126 1.5174 2.9357
H 4.3729 -1.3573 0.6889
H 1.1266 0.9554 2.9163
N 3.4142 4.5507 -0.4841
C -2.1148 -0.7866 0.4753
H -2.5189 -5.0771 -1.0247
C 3.9673 -0.3812 0.9429
S 2.5266 -0.6781 1.9822
H 0.3230 -0.3216 0.8268
C 0.7593 1.6000 0.2265
C 1.8178 1.8542 1.0997
O -2.0403 1.4570 -0.2873

Rotational constants (GHz): 0.518, 0.168, 0.146

## CCO[C@H]1C[C@H]1C=O, C6H10O2

18
C6H10O2
H -1.1966 1.5580 0.4836
C 0.4320 0.1917 2.2081
C -1.7255 0.7010 0.9361
H 0.7300 -1.5139 -1.4350
O -2.9327 0.6266 0.8989
C -0.8608 -0.3086 1.5699
H -0.7221 -0.5124 -1.3115
O 0.8863 0.1142 -0.1792
C 0.5070 -0.5795 0.9574
H 0.4743 1.3599 -2.4563
C 0.8359 0.3371 -2.5405
H 0.6214 1.2519 2.1204
H 1.9227 0.3570 -2.5850
H 0.7395 -0.2681 3.1332
C 0.3710 -0.4820 -1.3637
H 0.8426 -1.6106 0.9976
H 0.4561 -0.0895 -3.4672
H -1.3813 -1.1330 2.0333

Rotational constants (GHz): 2.931, 1.409, 1.049